Bonds broken and formed (computed, isolated molecules, 298.15 K, bond dissociation enthalpies in kJ/mol, machine-learned potential, ±2 kJ/mol):

Cc1cccc(O)c1Cl + ammonia (N) → Cc1cccc(N)c1Cl + water (O)
Broken: C-O in Cc1cccc(O)c1Cl 478.2, N-H in ammonia (N) 448.6
Formed: C-N in Cc1cccc(N)c1Cl 446.0, O-H in water (O) 496.4
ΔH = 926.8 - 942.4 = -15.6 kJ/mol

CC(=O)Oc1cccc2ccc(S)cc12 + chloromethane (CCl) → methyl acetate (COC(C)=O) + Sc1ccc2cccc(Cl)c2c1
Broken: O-C in CC(=O)Oc1cccc2ccc(S)cc12 419.1, C-Cl in chloromethane (CCl) 349.7
Formed: O-C in methyl acetate (COC(C)=O) 364.8, C-Cl in Sc1ccc2cccc(Cl)c2c1 407.3
ΔH = 768.8 - 772.1 = -3.3 kJ/mol